## Calculated electron affinities of radicals (gas phase, 298.15 K, ±2 kJ/mol)

radical: anion; electron affinity (kJ/mol)
- CC(CC[NH])CC(F)(F)F: CC(CC[NH-])CC(F)(F)F; 115.1
- CC([CH]C(N)=O)CCN: CC([CH-]C(N)=O)CCN; 154.6
- CC(CCN)CC([NH])=O: CC(CCN)CC([NH-])=O; 299.0
- CC(CCN)CC[O]: CC(CCN)CC[O-]; 213.9
- CC(CC[NH])CN(C)C: CC(CC[NH-])CN(C)C; 83.6